Calculated geometry and vibrations (isolated molecules, Å, at the energy minimum)

**CO[C@H]1[C@H](F)CNC[C@@H]1F, C6H11F2NO**

21
CO[C@H]1[C@H](F)CNC[C@@H]1F
H -1.7358 -0.6747 -2.2412
H -1.7824 -0.7108 0.2055
H 0.5018 2.4784 1.9746
O -0.2470 0.5506 1.8731
H 1.8184 -0.4795 -1.4892
C 1.0323 -0.8511 0.4583
C -1.1708 0.0334 -0.3041
H 0.6428 -1.6762 1.0546
C 0.0715 0.3208 0.5225
C -0.4081 1.9184 2.2036
F -1.9249 1.1999 -0.3955
H 0.1420 -2.0552 -2.4754
C -0.8223 -0.4301 -1.7031
N 0.0085 -1.6163 -1.5768
H -0.5900 1.9595 3.2731
H 0.5785 1.1939 0.0920
H -0.3212 0.3946 -2.2298
H 1.9293 -2.1697 -0.9660
C 1.2884 -1.2907 -0.9693
F 2.2382 -0.4593 1.0199
H -1.2492 2.3640 1.6731

Vibrational wavenumbers, cm⁻¹: 51, 86, 158, 169, 217, 265, 283, 332, 384, 426, 447, 469, 516, 539, 562, 808, 913, 924, 976, 1031, 1038, 1094, 1112, 1125, 1151, 1160, 1182, 1186, 1200, 1208, 1241, 1274, 1291, 1301, 1352, 1358, 1363, 1409, 1430, 1436, 1486, 1486, 1502, 1511, 1518, 1522, 2963, 2966, 3002, 3020, 3087, 3092, 3095, 3111, 3113, 3148, 3567
Zero-point energy: 4.814 eV
Entropy at 298.15 K (vibrations below 60 cm^-1 counted as 60): 405.4 J/(mol K)
Rotational constants (GHz): 1.586, 1.308, 0.768

**CO[C@@H]1[C@@H](F)OC[C@@H]2NC[C@@H](C(=O)O)[C@]21C(N)=O, C10H15FN2O5**

33
CO[C@@H]1[C@@H](F)OC[C@@H]2NC[C@@H](C(=O)O)[C@]21C(N)=O
O 0.0055 1.7245 -1.1257
H 0.3156 -3.6028 -0.3152
H 1.1911 -1.6490 -1.3484
H -0.5563 3.1644 -2.4317
O 2.4757 -0.9314 1.0897
C -0.3306 -0.9629 1.4009
C -0.7616 -1.1719 -1.9910
H -1.4914 0.6899 -0.1947
H -1.2349 3.3668 -0.8020
O -1.9275 -0.9061 -1.8283
H 1.8979 1.5269 -0.7965
C -0.2255 -2.7028 -0.0365
N -0.0043 -2.3738 1.3706
H -1.8809 2.1077 -1.8790
C -0.4475 0.9575 -0.0245
H -0.7981 -0.1838 3.3684
C 0.0227 -0.1851 2.6538
N 2.4362 0.8913 -0.2325
C 0.2214 -1.4640 -0.8938
H 0.9908 -2.4444 1.5601
C 1.8456 -0.1346 0.4090
H 0.0759 2.7336 1.1327
C -0.9782 2.6430 -1.5782
H -0.9164 -1.0865 -3.8467
C 0.3413 -0.3238 0.1625
O -0.2085 -1.2666 -3.2144
C -0.3772 1.7586 1.3053
H -1.2915 -2.8675 -0.1936
H 3.4259 1.0067 -0.1116
H 0.9193 -0.5814 3.1213
F -1.6816 1.9805 1.7364
O 0.3559 1.1733 2.3072
H -1.4088 -0.8862 1.2261

Vibrational wavenumbers, cm⁻¹: 45, 48, 64, 79, 88, 133, 146, 172, 178, 195, 217, 243, 278, 284, 325, 339, 354, 366, 388, 418, 443, 480, 512, 549, 588, 618, 644, 662, 671, 702, 742, 765, 781, 814, 916, 936, 943, 957, 967, 992, 1004, 1023, 1048, 1071, 1104, 1118, 1132, 1142, 1160, 1179, 1182, 1191, 1207, 1225, 1236, 1255, 1290, 1306, 1315, 1324, 1347, 1360, 1369, 1381, 1404, 1411, 1432, 1439, 1453, 1489, 1503, 1504, 1513, 1516, 1518, 1630, 1734, 1797, 3018, 3019, 3064, 3072, 3080, 3088, 3102, 3111, 3138, 3149, 3151, 3494, 3558, 3713, 3760
Zero-point energy: 7.307 eV
Entropy at 298.15 K (vibrations below 60 cm^-1 counted as 60): 543.6 J/(mol K)
Rotational constants (GHz): 0.528, 0.457, 0.364

**CO[C@@H]1[C@@H](F)OC[C@@H]2NC[C@H](C(=O)O)[C@@]21C(N)=O, C10H15FN2O5**

33
CO[C@@H]1[C@@H](F)OC[C@@H]2NC[C@H](C(=O)O)[C@@]21C(N)=O
H 0.9384 -2.0487 2.8339
C -1.2202 -1.4904 -2.1765
H 2.7001 2.6155 -0.7591
O -0.7826 1.8277 -1.8645
H 0.6517 0.4481 2.5868
H 1.1870 2.0923 -1.4288
C 1.2506 -1.8270 -0.3713
H -0.5745 2.3273 0.7845
H 0.7858 -0.1606 -1.6122
N -1.0892 -0.5450 2.0250
C 1.7074 1.2940 0.3987
H -1.8668 1.3559 2.4005
O 0.9980 -2.3907 0.8488
C 1.1997 -1.4853 1.9431
O -2.7976 1.5013 -0.9657
H -0.9091 -0.7660 -2.9338
H -0.7204 -2.4414 -2.3679
C 0.4305 0.4429 0.4503
H -1.3456 -1.3054 1.4054
O -0.9449 -0.9995 -0.8776
H -2.2947 -1.6355 -2.2335
H 1.0944 -2.6094 -1.1117
H -2.7486 0.4455 1.1728
F 2.5794 -1.4309 -0.4635
H -1.3662 2.0061 -2.6132
O 2.4777 1.3449 1.3388
C -0.8617 1.3183 0.4739
C -1.6068 1.5144 -0.8224
N 1.9179 1.9861 -0.7483
C 0.3245 -0.2641 1.8271
C 0.4001 -0.5980 -0.6878
H 2.2459 -1.1888 1.9845
C -1.7601 0.6663 1.5637

Vibrational wavenumbers, cm⁻¹: 64, 78, 79, 96, 108, 119, 145, 153, 190, 198, 231, 233, 261, 303, 313, 325, 377, 388, 398, 437, 445, 494, 525, 549, 584, 604, 626, 648, 660, 692, 704, 755, 800, 845, 863, 882, 927, 963, 968, 997, 1017, 1024, 1037, 1075, 1089, 1104, 1125, 1138, 1146, 1160, 1177, 1184, 1207, 1232, 1240, 1252, 1270, 1304, 1317, 1327, 1340, 1353, 1368, 1376, 1386, 1388, 1400, 1414, 1447, 1481, 1496, 1504, 1511, 1514, 1515, 1638, 1755, 1823, 3013, 3036, 3049, 3066, 3066, 3078, 3089, 3107, 3147, 3149, 3152, 3512, 3582, 3719, 3762
Zero-point energy: 7.296 eV
Entropy at 298.15 K (vibrations below 60 cm^-1 counted as 60): 536.3 J/(mol K)
Rotational constants (GHz): 0.590, 0.425, 0.400

**CO[C@@H]1[C@@](N)(C#CS)[C@]1(CO)Sc1cc(C(=O)OCCO)no1, C13H16N2O6S2**

39
CO[C@@H]1[C@@](N)(C#CS)[C@]1(CO)Sc1cc(C(=O)OCCO)no1
C 1.9146 -0.9368 -1.3081
O -1.3157 0.0139 3.7763
C 1.4289 0.3253 -1.9590
H 3.3178 -1.9059 1.4278
H 0.5625 -0.6919 -3.6215
O -1.1143 2.0151 -0.2442
H 0.8270 0.4282 1.8421
N -2.0194 1.6912 0.7454
C 3.0720 -0.7751 -3.5711
H 1.4451 -1.8535 -1.6538
O -0.9303 0.0022 -2.4705
H 3.8826 -2.9884 -5.9809
N 4.0295 0.3435 -1.6599
C -1.9536 0.5267 2.8932
C -5.4125 0.5008 3.8472
H 0.3915 1.0636 -3.6744
H -5.7401 -0.1007 2.9951
C -3.9467 0.2608 4.0965
C 0.3579 0.1903 -3.0178
C -1.3254 1.0426 1.6521
S 1.4141 1.8433 -1.0221
H 4.3621 1.1262 -2.2074
O 2.2374 -0.9111 0.0341
O -3.2736 0.6955 2.8994
H -5.9769 0.1884 4.7237
C 2.8591 -0.2297 -2.2575
H -1.2295 0.8297 -2.0846
H 3.8168 0.6719 -0.7267
H 2.5938 -2.9502 0.1845
H -5.2003 2.1550 2.8746
H -3.7303 -0.7919 4.2726
C 3.2408 -1.2411 -4.6759
O -5.6960 1.8686 3.6457
H 4.0178 -1.9504 -0.2108
C 0.1146 1.5364 0.0976
S 3.4249 -1.7627 -6.2687
H -3.5829 0.8500 4.9363
C 0.0411 0.9185 1.3015
C 3.0958 -1.9982 0.3693

Vibrational wavenumbers, cm⁻¹: 14, 15, 26, 45, 49, 55, 60, 67, 89, 96, 112, 120, 129, 153, 164, 176, 183, 190, 200, 230, 250, 273, 282, 291, 300, 316, 327, 337, 344, 367, 376, 396, 437, 449, 485, 520, 532, 540, 547, 633, 636, 652, 668, 703, 792, 816, 834, 852, 859, 873, 894, 922, 941, 960, 979, 987, 1017, 1025, 1043, 1057, 1072, 1083, 1087, 1111, 1131, 1146, 1170, 1174, 1188, 1198, 1242, 1252, 1273, 1277, 1282, 1316, 1338, 1388, 1390, 1403, 1421, 1439, 1441, 1466, 1488, 1491, 1501, 1502, 1506, 1508, 1518, 1591, 1643, 1791, 2246, 2683, 3023, 3032, 3033, 3071, 3097, 3111, 3114, 3118, 3132, 3154, 3308, 3504, 3596, 3815, 3827
Zero-point energy: 7.896 eV
Entropy at 298.15 K (vibrations below 60 cm^-1 counted as 60): 722.9 J/(mol K)
Rotational constants (GHz): 0.512, 0.083, 0.079

**CO[C@@H]1[C@](N)(C#CS)[C@@]1(CO)Sc1cc(C(=O)OCCO)no1, C13H16N2O6S2**

39
CO[C@@H]1[C@](N)(C#CS)[C@@]1(CO)Sc1cc(C(=O)OCCO)no1
H -4.4185 0.5003 3.9292
O -1.1885 3.6397 -0.9873
C -4.4209 3.0517 -1.6814
C 0.7397 -0.2655 -0.2150
S -0.6698 0.9280 -2.4073
C 0.5763 0.1101 -1.5128
H -3.2114 -1.7291 -0.8527
C -2.7932 0.2593 1.0005
H -0.4833 2.2266 0.3578
C -2.9634 0.3143 2.1984
H -2.1835 2.6932 0.4863
C -2.5645 0.1268 -0.4175
N -2.3620 -1.1894 -0.9585
H -0.4845 3.4574 -1.6166
C 4.5555 -2.6522 1.7427
H 3.9413 -3.4044 2.2360
H -5.1883 3.6527 -1.2049
C 2.6731 -1.5088 0.9462
H -4.7827 2.7052 -2.6525
C -1.7825 1.2906 -1.0734
H 6.1000 -1.8667 -0.1689
H 0.0941 -0.1156 0.6306
H -1.6298 -1.6706 -0.4524
O -4.1793 1.9448 -0.8179
C -3.2575 1.0768 -1.3502
N 2.5552 -0.9178 -1.4216
H 6.3989 -3.6911 1.9459
C -1.3826 2.4720 -0.2134
S -3.0835 0.4017 3.8784
O 6.6153 -2.2659 0.5366
O 1.6437 -0.2655 -2.2447
C 5.8058 -3.2461 1.1494
H 5.5350 -4.0341 0.4414
O 3.8276 -2.0916 0.6330
C 2.0035 -0.9071 -0.2329
H -3.5131 3.6402 -1.8142
O 2.1984 -1.4611 2.0520
H 4.7873 -1.8564 2.4481
H -3.5077 0.6475 -2.3163

Vibrational wavenumbers, cm⁻¹: 14, 20, 31, 44, 49, 56, 62, 69, 91, 93, 103, 122, 135, 149, 166, 185, 194, 197, 210, 220, 248, 272, 280, 290, 299, 308, 316, 329, 341, 361, 374, 390, 397, 422, 480, 499, 538, 553, 568, 604, 628, 662, 677, 720, 793, 804, 828, 836, 873, 876, 898, 920, 943, 948, 980, 983, 1018, 1022, 1044, 1050, 1074, 1085, 1096, 1114, 1131, 1175, 1180, 1197, 1204, 1234, 1242, 1252, 1274, 1277, 1289, 1293, 1316, 1380, 1390, 1404, 1428, 1430, 1441, 1476, 1490, 1492, 1502, 1505, 1506, 1508, 1523, 1576, 1661, 1789, 2242, 2684, 3019, 3032, 3034, 3070, 3099, 3113, 3120, 3131, 3141, 3158, 3279, 3501, 3587, 3798, 3826
Zero-point energy: 7.895 eV
Entropy at 298.15 K (vibrations below 60 cm^-1 counted as 60): 723.6 J/(mol K)
Rotational constants (GHz): 0.333, 0.109, 0.090

**CO[C@H]1[C@](CO)(Sc2cc(C(=O)OCCO)no2)[C@]1(N)C#CS, C13H16N2O6S2**

39
CO[C@H]1[C@](CO)(Sc2cc(C(=O)OCCO)no2)[C@]1(N)C#CS
H -1.2920 -0.0350 -2.8665
N 0.5750 1.6059 -0.6917
O -0.3715 0.9674 0.1016
C -3.2738 -2.9832 3.6933
O 2.0787 2.5189 -2.7186
O -3.4395 0.2842 2.8220
H -3.3263 -3.2554 4.7424
O -1.8935 -2.7990 3.3908
O 0.7828 1.4515 -4.2177
H -3.6890 -3.7917 3.0878
N 0.4931 -1.5590 2.8500
H 2.3480 3.5850 -4.4778
O 4.8038 2.9296 -2.2712
H -3.7448 0.6209 1.9741
C -1.1984 0.2515 -0.6880
C 0.2621 1.2757 -1.9227
C -2.0493 0.0402 2.7040
C -1.7459 -1.0104 1.6588
C 2.9268 2.9660 -3.7935
H 1.8508 -3.6806 -2.0287
C 4.0392 3.7407 -3.1371
C -0.8587 0.4134 -1.9927
C 1.0556 1.7495 -3.0835
S 1.4900 -2.3917 -2.0855
S -2.4627 -0.6818 0.0599
C 0.7951 -2.3066 -0.5522
H -2.0556 -3.2009 1.3448
H -3.8317 -2.0636 3.5155
H 3.6230 4.6016 -2.6075
H 3.3066 2.0968 -4.3266
H 0.9205 -0.6452 2.8036
H -1.7256 -0.3076 3.6806
H 4.7173 4.1067 -3.9055
H 0.0289 -1.6900 3.7365
H 4.2118 2.5967 -1.5920
H -1.5078 0.9573 2.4619
C -1.6956 -2.4746 2.0665
C 0.2512 -2.0958 0.5081
C -0.3988 -1.7873 1.7567

Vibrational wavenumbers, cm⁻¹: 12, 21, 28, 46, 48, 54, 66, 68, 90, 95, 98, 127, 133, 145, 161, 178, 188, 198, 215, 223, 257, 270, 280, 287, 301, 312, 323, 326, 347, 371, 388, 397, 407, 437, 471, 492, 533, 542, 546, 626, 645, 653, 676, 716, 787, 796, 822, 826, 837, 873, 880, 919, 941, 943, 976, 982, 1015, 1016, 1043, 1052, 1073, 1085, 1089, 1113, 1126, 1132, 1176, 1196, 1202, 1230, 1242, 1249, 1257, 1276, 1289, 1311, 1332, 1377, 1390, 1403, 1428, 1437, 1441, 1471, 1490, 1492, 1504, 1506, 1507, 1509, 1523, 1582, 1640, 1790, 2252, 2683, 3023, 3032, 3045, 3070, 3101, 3114, 3128, 3132, 3139, 3157, 3293, 3525, 3628, 3796, 3827
Zero-point energy: 7.893 eV
Entropy at 298.15 K (vibrations below 60 cm^-1 counted as 60): 721.6 J/(mol K)
Rotational constants (GHz): 0.425, 0.111, 0.106